Relaxed molecules, calculated positions (Å). Atoms in the order of the SMILES, hydrogens last

CS/C=C\Cc1ccccc1

Bonds of each atom but hydrogen, with their lengths:
C1: S2 1.801, H12 1.087, H13 1.087, H14 1.087
S2: C1 1.801, C3 1.752
C3: S2 1.752, C4 1.337, H15 1.083
C4: C3 1.337, C5 1.499, H16 1.084
C5: C4 1.499, C6 1.511, H17 1.091, H18 1.092
C6: C5 1.511, C7 1.392, C11 1.396
C7: C6 1.392, C8 1.392, H19 1.084
C8: C7 1.392, C9 1.389, H20 1.082
C9: C8 1.389, C10 1.393, H21 1.080
C10: C9 1.393, C11 1.389, H22 1.081
C11: C6 1.396, C10 1.389, H23 1.083

Double bond: C3=C4
Aromatic bonds: C6:C7, C6:C11, C7:C8, C8:C9, C9:C10, C10:C11

C3=C4 Z: S2 and C5 on the same side

23
CS/C=C\Cc1ccccc1
C 3.013 3.291 -0.112
S 1.844 2.043 0.454
C 1.111 1.627 -1.082
C -0.110 1.100 -1.219
C -1.066 0.822 -0.098
C -1.134 -0.650 0.237
C -2.269 -1.401 -0.053
C -2.320 -2.760 0.243
C -1.230 -3.384 0.837
C -0.089 -2.641 1.130
C -0.041 -1.286 0.829
H 2.493 4.162 -0.503
H 3.674 2.877 -0.869
H 3.604 3.585 0.752
H 1.745 1.772 -1.948
H -0.423 0.813 -2.216
H -2.062 1.167 -0.380
H -0.761 1.387 0.785
H -3.123 -0.918 -0.514
H -3.210 -3.329 0.011
H -1.267 -4.438 1.070
H 0.764 -3.118 1.592
H 0.851 -0.715 1.053

O=P(O)(O)OCC(F)(F)F

Bonds of each atom but hydrogen, with their lengths:
O1: P2 1.456
P2: O1 1.456, O3 1.569, O4 1.581, O5 1.581
O3: P2 1.569, H11 0.960
O4: P2 1.581, H12 0.961
O5: P2 1.581, C6 1.415
C6: O5 1.415, C7 1.512, H13 1.086, H14 1.088
C7: C6 1.512, F8 1.333, F9 1.330, F10 1.340
F8: C7 1.333
F9: C7 1.330
F10: C7 1.340

Double bond: O1=P2

14
O=P(O)(O)OCC(F)(F)F
O 0.561 1.934 0.552
P 0.992 0.966 -0.446
O 2.517 0.858 -0.798
O 0.346 1.164 -1.875
O 0.744 -0.543 -0.044
C -0.143 -0.847 1.016
C -1.509 -1.176 0.458
F -2.353 -1.434 1.457
F -1.483 -2.235 -0.346
F -2.005 -0.150 -0.247
H 2.878 1.675 -1.151
H -0.545 1.519 -1.809
H 0.239 -1.724 1.530
H -0.240 -0.008 1.702

FC(F)(F)O/C=C/C=N/OC(F)(F)F

Bonds of each atom but hydrogen, with their lengths:
F1: C2 1.332
C2: F1 1.332, F3 1.332, F4 1.313, O5 1.354
F3: C2 1.332
F4: C2 1.313
O5: C2 1.354, C6 1.373
C6: O5 1.373, C7 1.332, H15 1.081
C7: C6 1.332, C8 1.444, H16 1.081
C8: C7 1.444, N9 1.279, H17 1.086
N9: C8 1.279, O10 1.417
O10: N9 1.417, C11 1.362
C11: O10 1.362, F12 1.320, F13 1.325, F14 1.325
F12: C11 1.320
F13: C11 1.325
F14: C11 1.325

Double bonds: C6=C7, C8=N9

C6=C7 E: O5 and C8 on opposite sides
C8=N9 E: C7 and O10 on opposite sides

17
FC(F)(F)O/C=C/C=N/OC(F)(F)F
F 0.820 -1.583 -3.879
C 0.448 -0.304 -3.910
F -0.859 -0.282 -4.165
F 1.086 0.305 -4.882
O 0.745 0.335 -2.754
C 0.154 -0.175 -1.624
C 0.384 0.399 -0.444
C -0.230 -0.130 0.751
N 0.013 0.442 1.869
O -0.690 -0.244 2.890
C -0.436 0.362 4.083
F -1.112 -0.316 4.992
F 0.851 0.339 4.397
F -0.837 1.625 4.102
H -0.479 -1.041 -1.761
H 1.027 1.264 -0.361
H -0.883 -0.996 0.698

COOCCCCN

Bonds of each atom but hydrogen, with their lengths:
C1: O2 1.412, H9 1.091, H10 1.089, H11 1.089
O2: C1 1.412, O3 1.455
O3: O2 1.455, C4 1.420
C4: O3 1.420, C5 1.515, H12 1.093, H13 1.091
C5: C4 1.515, C6 1.525, H14 1.091, H15 1.090
C6: C5 1.525, C7 1.521, H16 1.094, H17 1.090
C7: C6 1.521, N8 1.464, H18 1.090, H19 1.095
N8: C7 1.464, H20 1.011, H21 1.013

21
COOCCCCN
C 3.211 -0.727 -1.314
O 1.802 -0.639 -1.318
O 1.478 0.165 -0.149
C 0.619 -0.634 0.651
C -0.712 -0.931 -0.009
C -1.404 0.313 -0.556
C -1.593 1.424 0.466
N -2.262 0.918 1.666
H 3.570 -1.240 -0.421
H 3.459 -1.306 -2.202
H 3.661 0.263 -1.379
H 1.133 -1.558 0.929
H 0.479 -0.030 1.549
H -1.341 -1.414 0.740
H -0.561 -1.643 -0.821
H -2.380 0.026 -0.958
H -0.826 0.710 -1.391
H -0.620 1.813 0.767
H -2.130 2.251 -0.011
H -2.397 1.663 2.336
H -3.186 0.579 1.427

C#C[C@H]1CC[C@@H]1CC=C

Bonds of each atom but hydrogen, with their lengths:
C1: C2 1.206, H10 1.062
C2: C1 1.206, C3 1.452
C3: C2 1.452, C4 1.550, C6 1.552, H11 1.092
C4: C3 1.550, C5 1.544, H12 1.087, H13 1.087
C5: C4 1.544, C6 1.544, H14 1.091, H15 1.085
C6: C3 1.552, C5 1.544, C7 1.517, H16 1.092
C7: C6 1.517, C8 1.496, H17 1.094, H18 1.094
C8: C7 1.496, C9 1.332, H19 1.086
C9: C8 1.332, H20 1.083, H21 1.080

Double bond: C8=C9
Triple bond: C1#C2

21
C#C[C@H]1CC[C@@H]1CC=C
C -1.113 2.466 -2.671
C -0.831 1.419 -2.143
C -0.451 0.178 -1.492
C 0.838 -0.553 -1.945
C 1.084 -0.929 -0.468
C 0.158 0.239 -0.066
C -0.767 0.077 1.125
C -0.003 0.036 2.411
C 0.067 -1.023 3.216
H -1.367 3.384 -3.140
H -1.292 -0.519 -1.493
H 0.726 -1.352 -2.674
H 1.571 0.166 -2.301
H 0.621 -1.885 -0.218
H 2.105 -0.920 -0.100
H 0.740 1.158 0.026
H -1.346 -0.844 1.012
H -1.476 0.910 1.138
H 0.548 0.935 2.672
H -0.466 -1.937 2.985
H 0.652 -1.005 4.124

O=[N+]([O-])[C@@H]1C=C[C@H](c2ccc(Cl)cc2)C=C1

Bonds of each atom but hydrogen, with their lengths:
O1: N2 1.219
N2: O1 1.219, O3 1.220, C4 1.530
O3: N2 1.220
C4: N2 1.530, C5 1.493, C16 1.493, H17 1.089
C5: C4 1.493, C6 1.331, H18 1.082
C6: C5 1.331, C7 1.499, H19 1.083
C7: C6 1.499, C8 1.521, C15 1.498, H20 1.094
C8: C7 1.521, C9 1.395, C14 1.392
C9: C8 1.395, C10 1.388, H21 1.082
C10: C9 1.388, C11 1.390, H22 1.080
C11: C10 1.390, Cl12 1.732, C13 1.387
Cl12: C11 1.732
C13: C11 1.387, C14 1.392, H23 1.080
C14: C8 1.392, C13 1.392, H24 1.082
C15: C7 1.498, C16 1.332, H25 1.083
C16: C4 1.493, C15 1.332, H26 1.082

Double bonds: O1=N2, C5=C6, C15=C16
Aromatic bonds: C8:C9, C8:C14, C9:C10, C10:C11, C11:C13, C13:C14

C7 [C@H]: H20, C8, C15 anticlockwise seen from C6

26
O=[N+]([O-])[C@@H]1C=C[C@H](c2ccc(Cl)cc2)C=C1
O -2.004 0.428 2.273
N -3.003 0.058 1.681
O -4.132 0.037 2.143
C -2.831 -0.416 0.237
C -1.923 -1.601 0.236
C -0.757 -1.611 -0.406
C -0.207 -0.444 -1.169
C 1.122 -0.003 -0.574
C 1.174 0.462 0.740
C 2.379 0.869 1.297
C 3.537 0.807 0.531
Cl 5.043 1.312 1.222
C 3.508 0.348 -0.777
C 2.293 -0.055 -1.324
C -1.165 0.707 -1.215
C -2.334 0.732 -0.578
H -3.847 -0.691 -0.042
H -2.258 -2.472 0.784
H -0.141 -2.501 -0.376
H -0.005 -0.766 -2.195
H 0.267 0.507 1.329
H 2.426 1.231 2.313
H 4.419 0.308 -1.356
H 2.264 -0.414 -2.344
H -0.856 1.568 -1.794
H -2.974 1.602 -0.635